Enthalpies of isomers, computed (isolated molecules, 298.15 K)

C8H16FN3OS2 (±0.011 eV):

isomer: relative enthalpy (eV)
CC[C@@H]1SO[C@]2(N)[C@@](N)(S)CNC[C@@]12F: 0.289
CC[C@@H]1SO[C@@]2(N)[C@@](N)(S)CNC[C@]12F: 0.269
CC[C@@H]1SO[C@]2(N)[C@@](N)(S)CNC[C@]12F: 0.126
CC[C@@H]1SO[C@]2(N)[C@@]1(F)CNC[C@@]2(N)S: 0.000

C9H9NO2 (±0.01 eV):

CC(=O)O/N=C\c1ccccc1: 0.087
CC(=O)O/N=C/c1ccccc1: 0.000

C7H9BN2O2 (±0.02 eV):

OB(O)[C@@H]1N[C@H]1c1ccncc1: 0.438
OB(O)c1ccnc(C2CC2)n1: 0.000

C8H10O3 (±0.009 eV):

O=C/C=C\C(=O)OCC1CC1: 0.103
O=C/C=C/C(=O)OCC1CC1: 0.000